Electron affinities of radicals, computed (isolated molecules, 298.15 K, from a machine-learned potential, ±0.6 kcal/mol)

radical	anion	electron affinity (kcal/mol)
[NH]CCS(=O)(=O)NCCc1ccccc1	[NH-]CCS(=O)(=O)NCCc1ccccc1	29.8
C#Cc1ccc(-c2ccc([NH])cc2)o1	C#Cc1ccc(-c2ccc([NH-])cc2)o1	47.0
NC[CH]S(=O)(=O)NCCc1ccccc1	NC[CH-]S(=O)(=O)NCCc1ccccc1	48.7
C=C[CH]C(=O)CC(N)=O	C=C[CH-]C(=O)CC(N)=O	55.6
[C]#Cc1ccc(-c2ccc(N)cc2)o1	[C-]#Cc1ccc(-c2ccc(N)cc2)o1	66.5
C=CCC(=O)[CH]C(N)=O	C=CCC(=O)[CH-]C(N)=O	67.0
NCCS(=O)(=O)[N]CCc1ccccc1	NCCS(=O)(=O)[N-]CCc1ccccc1	73.3
C=CCC(=O)CC([NH])=O	C=CCC(=O)CC([NH-])=O	76.3